Calculated bond lengths and angles of C=CN1CC[C@@H](C(=O)OC)CC1=O (gas phase, atoms numbered as in the SMILES, hydrogens last)

bond: length (Å)
- C1=C2: 1.336
- C2-N3: 1.398
- N3-C4: 1.458
- C4-C5: 1.514
- C5-C6: 1.514
- C6-C7: 1.508
- C7=O8: 1.205
- C7-O9: 1.341
- O9-C10: 1.433
- C6-C11: 1.526
- C11-C12: 1.514
- C12=O13: 1.216
- C12-N3: 1.381

angle: value (degrees)
- C1-C2-N3: 125.3
- C2-N3-C4: 117.7
- C2-N3-C12: 117.5
- C4-N3-C12: 124.6
- N3-C4-C5: 113.2
- C4-C5-C6: 109.7
- C5-C6-C7: 111.9
- C5-C6-C11: 108.0
- C7-C6-C11: 109.9
- C6-C7-O8: 125.1
- C6-C7-O9: 111.2
- O8-C7-O9: 123.7
- C7-O9-C10: 114.5
- C6-C11-C12: 114.4